Geometry and vibrations (calculated, gas phase, Å, at the energy minimum)

C=CCCSCC1CCC1, C9H16S:

Vibrational wavenumbers, cm⁻¹: 26, 54, 60, 92, 125, 144, 189, 225, 268, 342, 371, 411, 441, 619, 625, 730, 752, 769, 790, 800, 857, 911, 937, 937, 945, 963, 974, 987, 1022, 1042, 1052, 1084, 1120, 1141, 1199, 1213, 1226, 1243, 1255, 1262, 1267, 1272, 1287, 1307, 1311, 1326, 1350, 1387, 1458, 1471, 1476, 1482, 1491, 1494, 1517, 1693, 3036, 3039, 3045, 3051, 3054, 3060, 3068, 3079, 3090, 3104, 3115, 3120, 3134, 3138, 3146, 3235
Zero-point energy: 606 kJ/mol
Entropy at 298.15 K (vibrations below 60 cm^-1 counted as 60): 453.9 J/(mol K)
Rotational constants (GHz): 1.535, 0.602, 0.488

26
C9H16S
H -1.3305 -1.4527 -0.4989
H -2.9767 -0.7634 -3.7281
C 0.4186 0.6913 1.1147
C 0.8614 2.7173 1.6772
H -1.1420 1.8433 2.3012
H -0.3372 -1.2750 1.5909
H 1.1921 -0.8703 2.3594
H 2.4688 1.2275 1.6035
H -0.9649 -2.0959 -3.4881
C 0.6727 -1.3466 -1.3006
H -0.6945 -2.9786 -1.0987
H -0.2272 0.8076 0.2416
C -2.5297 -0.9222 -2.7577
C -0.0773 1.6291 2.2430
H 0.3430 3.3457 0.9547
H -3.0179 -0.4684 -1.9047
H 1.3904 3.3511 2.3844
C 1.6592 1.5972 0.9733
H 2.0480 1.7841 -0.0248
C -1.4274 -1.6553 -2.6104
C 0.6177 -0.7707 1.4361
S 1.6037 -1.6705 0.2121
H 0.6620 -0.2758 -1.5051
H 0.2708 1.2753 3.2142
C -0.7465 -1.9067 -1.3013
H 1.2634 -1.8174 -2.0878

O=C(O)C[C@@H]1CC=CC(=O)C1, C8H10O3:

Vibrational wavenumbers, cm⁻¹: 40, 61, 104, 118, 182, 267, 306, 326, 388, 467, 489, 526, 532, 596, 642, 662, 729, 748, 834, 873, 896, 910, 959, 985, 1009, 1072, 1106, 1121, 1158, 1165, 1184, 1222, 1277, 1283, 1294, 1322, 1344, 1377, 1406, 1421, 1435, 1461, 1469, 1484, 1668, 1744, 1816, 2996, 3012, 3043, 3049, 3089, 3093, 3104, 3166, 3200, 3769
Zero-point energy: 449 kJ/mol
Entropy at 298.15 K (vibrations below 60 cm^-1 counted as 60): 419.6 J/(mol K)
Rotational constants (GHz): 2.646, 0.570, 0.506

21
C8H10O3
O 1.7856 0.6887 -2.2220
H -1.4578 1.6005 1.0134
H -1.2713 0.0239 -1.7437
H -1.9510 -0.0765 0.7874
C 0.4890 -1.1013 0.0642
C 0.0033 0.3428 -0.0155
H 0.8500 0.9905 0.2267
C -0.4885 0.7062 -1.4067
C 0.3061 -0.8826 2.5482
H 1.4689 -2.3508 1.6107
H 0.5646 -1.1809 3.5547
H -0.2836 -1.7712 -0.3340
O -1.0701 0.8299 3.3913
C -0.6460 0.2351 2.4195
H -0.9360 1.7034 -1.4061
H 1.3713 -1.2359 -0.5611
O 0.0994 0.8231 -3.6883
H 0.8573 0.8620 -4.2853
C 0.8031 -1.5076 1.4722
C 0.6032 0.7280 -2.4411
C -1.0975 0.5727 1.0155

C=C[C@@H](OC/C=C/c1ccc(OC)cc1)N(C)C, C15H21NO2:

Vibrational wavenumbers, cm⁻¹: 17, 23, 28, 56, 85, 90, 104, 111, 136, 187, 191, 224, 233, 255, 257, 265, 284, 315, 336, 366, 388, 407, 423, 454, 462, 498, 535, 579, 587, 601, 648, 682, 731, 768, 816, 832, 849, 866, 900, 920, 949, 954, 977, 983, 994, 1009, 1026, 1029, 1069, 1074, 1082, 1097, 1115, 1121, 1128, 1143, 1183, 1194, 1196, 1214, 1227, 1236, 1274, 1290, 1308, 1316, 1328, 1334, 1341, 1360, 1380, 1401, 1409, 1440, 1444, 1454, 1471, 1480, 1488, 1502, 1504, 1507, 1512, 1517, 1527, 1554, 1623, 1660, 1693, 1704, 2984, 2994, 3007, 3016, 3022, 3077, 3084, 3086, 3090, 3119, 3128, 3135, 3151, 3157, 3159, 3169, 3174, 3188, 3207, 3220, 3246
Zero-point energy: 878 kJ/mol
Entropy at 298.15 K (vibrations below 60 cm^-1 counted as 60): 589.3 J/(mol K)
Rotational constants (GHz): 0.973, 0.145, 0.139

39
C15H21NO2
H -0.1996 -3.7699 -1.6404
H -1.4007 2.9060 0.2138
O 0.7162 -2.2611 1.8429
C 0.0158 -3.0481 -0.8540
C 1.5400 2.8776 -2.2650
C 0.4602 1.9789 -0.2895
C -0.6197 -2.4250 1.3679
H -0.5647 6.2113 -2.9066
H -0.4418 -5.4810 0.0379
C 1.0160 -0.9242 2.2292
C 1.1709 -0.0215 1.0476
N -0.6860 -3.4420 0.3569
H 0.2456 -0.5353 2.9031
C -0.5733 3.7910 -1.5488
C 0.3911 1.0458 0.8383
H -0.3341 -2.0687 -1.1784
C -0.5710 2.8936 -0.4816
H 2.3560 1.3159 -1.0765
H 1.9503 -0.9928 2.7868
C -1.5721 -2.7238 2.4941
H 2.3608 2.8944 -2.9675
C -0.4646 5.5135 -3.7397
H -0.2103 6.0600 -4.6415
H -0.1817 -2.8022 4.0670
H 1.1024 -3.0012 -0.7121
H -2.6104 -2.8083 2.1962
C -1.2178 -2.8742 3.7676
H 1.9430 -0.2958 0.3372
O 0.5970 4.6048 -3.5211
H -1.4088 4.9867 -3.8869
H -1.3958 4.4802 -1.6600
H -1.9552 -3.0818 4.5293
C 1.5245 1.9952 -1.2041
H -0.7632 -5.0319 1.7166
H -0.9324 -1.4912 0.8868
H 0.8463 -4.7615 1.0240
C -0.2292 -4.7469 0.8136
H -0.3909 1.2527 1.5642
C 0.4872 3.7807 -2.4472

C=C[C@@H](OC/C=C\c1ccc(OC)cc1)N(C)C, C15H21NO2:

Vibrational wavenumbers, cm⁻¹: 14, 18, 47, 54, 82, 86, 108, 133, 147, 166, 187, 227, 236, 245, 255, 280, 302, 312, 327, 370, 388, 411, 427, 456, 481, 512, 536, 571, 601, 634, 669, 701, 720, 745, 775, 827, 839, 858, 900, 948, 954, 961, 979, 989, 991, 1023, 1026, 1030, 1072, 1075, 1085, 1099, 1103, 1121, 1133, 1144, 1183, 1195, 1198, 1211, 1216, 1229, 1255, 1277, 1293, 1310, 1327, 1335, 1340, 1362, 1391, 1404, 1440, 1442, 1445, 1460, 1471, 1480, 1489, 1503, 1507, 1512, 1517, 1518, 1528, 1555, 1619, 1660, 1693, 1698, 2955, 2976, 2990, 2995, 3022, 3037, 3079, 3088, 3090, 3119, 3139, 3148, 3149, 3158, 3169, 3174, 3176, 3192, 3208, 3220, 3244
Zero-point energy: 878 kJ/mol
Entropy at 298.15 K (vibrations below 60 cm^-1 counted as 60): 587.1 J/(mol K)
Rotational constants (GHz): 0.988, 0.150, 0.143

39
C15H21NO2
H -0.1136 0.4308 0.2720
H 1.0066 4.6430 1.5274
O 0.8500 2.1209 -0.4506
C -1.0026 -4.0267 1.1482
C 0.1542 -1.9284 1.4012
H -2.4826 -5.9111 -0.0561
C -1.6242 1.7054 -1.6938
C 1.9495 0.0712 -0.1850
H -2.9663 -6.5779 1.5180
C -0.1975 3.0199 -0.1002
H 1.4208 4.1170 -2.0854
C -0.2164 -4.3230 0.0381
C -1.4889 2.6730 -0.7911
H -2.3369 3.2796 -0.4959
H 0.3144 -1.0234 1.9697
C 0.5003 4.6228 -1.7722
H 1.3589 -3.6508 -1.2394
C 0.7491 -3.4106 -0.3780
H 2.2121 4.2933 0.2707
H -1.4050 -2.6263 2.7090
H 2.8219 -1.7366 -0.7019
H -2.5814 1.4999 -2.1506
C 0.9436 -2.1931 0.2729
C -0.8045 -2.8271 1.8333
C 0.8524 0.9404 0.3339
H 1.0213 1.2094 1.3867
N 0.1826 4.3770 -0.3724
C -2.1736 -6.0714 0.9781
C 1.2721 4.8150 0.4850
C 1.9677 -1.2676 -0.2267
H -0.3158 4.2799 -2.4028
H -0.7770 1.1050 -1.9955
H 1.4283 5.8832 0.3435
H 0.6251 5.6948 -1.9173
O -1.9685 -4.8425 1.6468
H -1.2715 -6.6852 0.9960
H 2.7912 0.6146 -0.5966
H -0.3562 2.9532 0.9848
H -0.3394 -5.2477 -0.5038

Cc1c([C@@](C)(O)[C@@H](CO)Nc2nncnc2N)ccc2nocc12, C15H18N6O3:

Vibrational wavenumbers, cm⁻¹: 15, 28, 50, 61, 65, 91, 134, 137, 140, 171, 198, 211, 220, 232, 251, 268, 288, 291, 302, 327, 334, 367, 377, 391, 417, 422, 453, 495, 508, 518, 531, 548, 553, 585, 604, 610, 616, 631, 639, 648, 671, 703, 749, 767, 790, 817, 821, 825, 832, 871, 886, 912, 928, 938, 946, 949, 958, 998, 1015, 1046, 1057, 1069, 1076, 1079, 1101, 1109, 1152, 1154, 1165, 1188, 1200, 1214, 1236, 1255, 1292, 1298, 1320, 1336, 1354, 1367, 1390, 1400, 1409, 1415, 1422, 1432, 1435, 1447, 1475, 1484, 1495, 1503, 1507, 1511, 1517, 1519, 1567, 1584, 1596, 1624, 1661, 1677, 3038, 3049, 3055, 3096, 3120, 3127, 3132, 3148, 3185, 3212, 3212, 3236, 3274, 3504, 3565, 3682, 3719, 3831
Zero-point energy: 882 kJ/mol
Entropy at 298.15 K (vibrations below 60 cm^-1 counted as 60): 625.0 J/(mol K)
Rotational constants (GHz): 0.335, 0.231, 0.182

42
C15H18N6O3
O 2.0867 1.6768 0.4075
H -0.0653 2.0464 0.3723
C 0.7423 1.0885 3.0652
C 2.7884 -0.3765 1.3954
H 1.7606 1.4351 -1.6859
N -2.0884 -0.3151 0.8004
N -3.4700 1.1242 -1.0982
C -3.7760 -0.1345 -0.7188
H 0.9654 0.6601 -3.8713
H 1.4190 0.4108 3.5810
C 0.5842 -1.5525 -0.5834
H -0.1760 1.1628 3.6491
C 0.2345 -1.2265 -3.0472
N -0.2802 -1.8359 -4.1010
H -2.6844 3.4195 -1.3954
H -0.1011 -0.4068 1.8352
H 0.7960 -2.2071 1.4903
C 0.3999 0.5462 1.6869
H -0.8616 -4.0336 -1.8137
H -4.6192 -0.5985 -1.2089
H 3.5708 -0.5011 0.6496
C 0.3452 -2.5067 0.5531
N -3.1746 -0.8533 0.2006
H 2.2761 2.1122 1.2492
H 0.7412 3.0133 2.8130
C 0.8518 0.0527 -2.9863
C 1.2869 0.4704 -1.7668
H -0.7287 -2.6108 0.7173
H 3.1951 0.2104 2.2190
C 0.1185 -2.0040 -1.8594
H 2.5151 -1.3576 1.7743
C 1.6206 0.3653 0.7508
C -0.5187 -3.1343 -2.2936
O -0.7548 -3.0459 -3.6052
H -1.6080 3.4558 -0.0867
C -1.6873 0.8818 0.4488
H 0.7453 -3.4881 0.2933
C 1.1547 -0.3011 -0.5490
C -2.4308 1.6495 -0.4999
O 1.4057 2.3527 3.0226
N -2.0248 2.9153 -0.8256
N -0.5540 1.4398 1.0216

C#C[C@@]1(NC(=O)[C@@]2(F)O[C@@]2(O)C(=O)Br)C[C@H](/C=N\O)[C@@H](O)[C@H]1NN, C12H14BrFN4O6:

Vibrational wavenumbers, cm⁻¹: 13, 26, 29, 45, 52, 68, 75, 94, 110, 110, 120, 152, 156, 166, 178, 208, 218, 248, 266, 277, 282, 297, 311, 315, 322, 345, 360, 380, 403, 424, 433, 458, 471, 485, 490, 518, 582, 588, 604, 616, 642, 652, 657, 665, 673, 702, 726, 746, 777, 781, 824, 838, 862, 877, 896, 910, 966, 999, 1017, 1022, 1060, 1072, 1080, 1104, 1115, 1147, 1154, 1172, 1190, 1201, 1224, 1248, 1260, 1285, 1304, 1314, 1315, 1333, 1334, 1354, 1364, 1382, 1387, 1396, 1446, 1496, 1500, 1527, 1557, 1671, 1704, 1765, 1839, 2169, 3031, 3046, 3049, 3058, 3154, 3172, 3458, 3460, 3517, 3530, 3573, 3794, 3803, 3843
Zero-point energy: 727 kJ/mol
Entropy at 298.15 K (vibrations below 60 cm^-1 counted as 60): 696.2 J/(mol K)
Rotational constants (GHz): 0.357, 0.094, 0.084

38
C12H14BrFN4O6
H 1.4794 0.4243 -3.0821
H -2.7824 -4.1841 2.8080
H 1.6260 3.7074 -4.5006
H 0.7437 2.6396 -1.3038
H 2.7666 2.2065 -2.4395
C -4.1302 -1.3086 2.5234
H 3.2781 -0.1386 -0.4761
C -1.6405 -2.0398 2.3179
C -0.4293 2.1831 -2.9974
N -0.1801 -0.9300 0.7530
N 2.6434 -0.8950 -0.6981
F -0.8849 -3.1368 2.0428
C 1.8317 1.6916 1.7864
H -1.1670 1.6866 -0.1425
O 2.7518 1.4556 -1.8383
H 2.7361 -1.3440 1.2710
H 0.3979 -1.7602 0.8079
C 0.3117 1.7525 -1.7731
O -1.9749 -1.9039 3.6670
H -1.2379 0.3204 -1.2565
Br -4.6001 -0.2799 4.0753
C -3.0047 -2.2956 2.7711
C -0.5669 1.0232 -0.7566
C -1.2247 -0.7840 1.5852
O -4.7051 -1.2308 1.4931
C 0.4338 0.2002 0.0639
H 0.7740 -1.1356 -1.5369
O 1.4042 3.1831 -3.7278
H 3.2004 -2.5408 0.2591
O -3.5084 -3.5537 2.8711
C 1.3629 -0.3463 -1.0609
N 2.5149 -1.8119 0.3976
H 2.3800 2.2911 2.4707
C 1.5147 0.8105 -2.0615
N 0.0475 2.8675 -3.9626
O -1.8748 0.2262 1.7693
H -1.4710 1.9164 -3.1316
C 1.1840 1.0337 1.0119